# Isomers (computed, gas phase, 298.15 K)

## C10H10 (±0.2 kcal/mol)

isomer,enthalpy above the lowest of these (kcal/mol)
C#C/C=C\[C@H]1C[C@H]1C#CC,0.0
C#C/C=C/[C@H]1C[C@@H]1C#CC,1.5
C#C/C=C/[C@H]1C[C@H]1C#CC,2.0
C#C/C=C\[C@H]1C[C@@H]1C#CC,2.2

## C15H24N2O2 (±0.3 kcal/mol)

isomer,enthalpy above the lowest of these (kcal/mol)
COC(=O)[C@]12CCN[C@H]1CC[C@@H]2/C=C/[C@H]1CCCN1,0.0
COC(=O)[C@]12CCN[C@H]1CC[C@H]2/C=C\[C@@H]1CCCN1,0.1
COC(=O)[C@]12CCN[C@H]1CC[C@@H]2/C=C\[C@@H]1CCCN1,2.4
COC(=O)[C@]12CCN[C@@H]1CC[C@H]2/C=C/[C@H]1CCCN1,13.2

## C7H11NO5 (±0.2 kcal/mol)

isomer,enthalpy above the lowest of these (kcal/mol)
O=C(OO)[C@H]1CCC[C@H]([N+](=O)[O-])C1,0.0
O=C(OO)[C@H]1CCC[C@@H]([N+](=O)[O-])C1,0.3

## C14H11FO (±0.7 kcal/mol)

isomer,enthalpy above the lowest of these (kcal/mol)
O=C(Cc1cccc(F)c1)c1ccccc1,0.0
O=Cc1cccc(Cc2ccccc2)c1F,4.2
Oc1cccc(/C=C/c2ccc(F)cc2)c1,7.8

## C7H14O4S (±0.2 kcal/mol)

isomer,enthalpy above the lowest of these (kcal/mol)
COC[C@H](C[S@@](C)=O)OC(C)=O,0.0
COC[C@H](C[S@](C)=O)OC(C)=O,0.2

## C11H15NO3 (±0.2 kcal/mol)

isomer,enthalpy above the lowest of these (kcal/mol)
NC(=O)[C@H](O)[C@@H](O)CCc1ccccc1,0.0
NC(=O)[C@H](O)[C@H](O)CCc1ccccc1,0.2

## C8H11NO2S (±0.5 kcal/mol)

isomer,enthalpy above the lowest of these (kcal/mol)
CCc1cccc(S(C)(=O)=O)n1,0.0
CCc1ccc(S(C)(=O)=O)cn1,0.5
CCc1ccc(S(C)(=O)=O)nc1,1.9

## C15H28ClNO2S3 (±0.3 kcal/mol)

isomer,enthalpy above the lowest of these (kcal/mol)
CS(=O)(=O)[C@H](CCCC[C@]1(N)CCSC1)[C@H]1CSCC[C@@H]1Cl,0.0
CS(=O)(=O)[C@H](CCCC[C@@]1(N)CCSC1)[C@H]1CSCC[C@H]1Cl,0.8
CS(=O)(=O)[C@H](CCCC[C@]1(N)CCSC1)[C@@H]1CSCC[C@H]1Cl,1.1
CS(=O)(=O)[C@H](CCCC[C@]1(N)CCSC1)[C@@H]1CSCC[C@@H]1Cl,3.1